A distorted molecule, computed positions (Å) and forces (eV/Å, ±0.009). Atoms in the order of the SMILES, hydrogens last

# CS[C@H](CC#N)c1ccccc1

Energy above the relaxed shape: 0.393 eV

| atom | x (Å) | y (Å) | z (Å) | Fx (eV/Å) | Fy (eV/Å) | Fz (eV/Å) |
| --- | --- | --- | --- | --- | --- | --- |
| C1 | -0.166 | 0.858 | 2.793 | 0.493 | -1.216 | -0.414 |
| S2 | -1.653 | 0.225 | 1.963 | 0.046 | -0.072 | 0.585 |
| C3 | -1.224 | 0.584 | 0.255 | -0.567 | 0.505 | -0.182 |
| C4 | -2.421 | 0.122 | -0.607 | 0.719 | -0.041 | 0.546 |
| C5 | -2.275 | 0.571 | -1.966 | 0.358 | 0.307 | -1.816 |
| N6 | -2.120 | 0.942 | -3.061 | -0.185 | -0.309 | 1.079 |
| C7 | 0.061 | -0.003 | -0.172 | 2.149 | 0.455 | -1.255 |
| C8 | 0.288 | -1.361 | -0.066 | 1.414 | -1.028 | -0.452 |
| C9 | 1.491 | -1.953 | -0.494 | 0.964 | 0.874 | -0.805 |
| C10 | 2.525 | -1.136 | -1.090 | -3.059 | -1.815 | 1.846 |
| C11 | 2.303 | 0.190 | -1.166 | 0.122 | 2.284 | -0.722 |
| C12 | 1.113 | 0.782 | -0.765 | -1.628 | -2.282 | 1.414 |
| H13 | -0.306 | 0.678 | 3.862 | 0.006 | 0.130 | -0.191 |
| H14 | -0.046 | 1.905 | 2.583 | 0.084 | 0.392 | 0.037 |
| H15 | 0.730 | 0.281 | 2.439 | -0.800 | 0.597 | 0.354 |
| H16 | -1.164 | 1.657 | 0.156 | 0.046 | 0.469 | -0.024 |
| H17 | -2.505 | -0.949 | -0.544 | -0.023 | -0.469 | -0.206 |
| H18 | -3.326 | 0.533 | -0.225 | -0.740 | 0.368 | 0.459 |
| H19 | -0.440 | -2.019 | 0.340 | -0.652 | -0.289 | 0.416 |
| H20 | 1.662 | -3.035 | -0.428 | -0.278 | 0.532 | 0.081 |
| H21 | 3.403 | -1.552 | -1.437 | 1.652 | -0.893 | -0.586 |
| H22 | 3.055 | 0.838 | -1.616 | -0.122 | -0.154 | 0.138 |
| H23 | 0.935 | 1.805 | -0.834 | 0.000 | 1.655 | -0.302 |